Geometry and vibrations (computed, isolated molecules, Å, at the energy minimum)

**CO[C@H]1CCC[C@H](S(=O)(=O)c2nccc(Oc3cccnc3)n2)C1, C16H19N3O4S**

Vibrational wavenumbers, cm⁻¹: 15, 34, 40, 43, 53, 58, 70, 103, 124, 138, 161, 181, 192, 236, 241, 253, 279, 289, 303, 326, 352, 369, 403, 403, 415, 435, 456, 465, 486, 508, 560, 568, 585, 625, 664, 673, 685, 718, 725, 780, 792, 821, 829, 854, 856, 867, 880, 910, 920, 934, 955, 969, 975, 1002, 1003, 1009, 1029, 1041, 1051, 1058, 1077, 1100, 1112, 1124, 1126, 1153, 1163, 1169, 1186, 1207, 1212, 1225, 1238, 1243, 1254, 1266, 1284, 1294, 1302, 1328, 1341, 1351, 1353, 1365, 1379, 1381, 1387, 1391, 1396, 1401, 1458, 1477, 1478, 1483, 1491, 1496, 1504, 1510, 1512, 1523, 1606, 1619, 1632, 1638, 2982, 2998, 3020, 3033, 3042, 3049, 3059, 3080, 3091, 3097, 3103, 3129, 3137, 3176, 3182, 3196, 3204, 3217, 3232
Zero-point energy: 903 kJ/mol
Entropy at 298.15 K (vibrations below 60 cm^-1 counted as 60): 638.7 J/(mol K)
Rotational constants (GHz): 0.267, 0.239, 0.156

43
C16H19N3O4S
H 1.6369 0.0876 2.3089
H 1.7961 -0.4841 -0.6801
N -1.3819 1.7041 -2.5135
C -2.4273 1.9776 -1.7290
H 0.6446 3.2524 4.0185
H -4.0829 1.2847 -0.5474
H -0.7348 3.3348 2.9013
H -2.6149 3.0258 -1.5375
C -0.0180 0.6684 1.0737
H -0.7687 0.5575 1.8544
H 0.6515 -5.5733 -1.2053
H 3.4049 1.3830 -0.7098
H -0.2329 1.7742 3.5893
C -1.8889 -0.6098 -2.2420
H -0.4828 0.3774 0.1325
H -0.4028 2.7507 0.7105
H 1.0431 2.0185 -1.0910
N -0.4306 -1.9960 -0.5798
C -0.4609 -3.9160 -1.9876
S 0.7696 -1.9096 1.7905
O -1.5698 -1.9238 -2.5759
H 3.0771 -0.7940 0.4972
C -2.9759 -0.3320 -1.4346
C 0.4589 2.1158 0.9547
N 0.7548 -3.9569 0.0754
H -3.5708 -1.1328 -1.0199
C -3.2498 1.0028 -1.1740
C -0.8116 -2.5976 -1.6878
H -0.2760 0.1946 -3.3996
H -0.7930 -4.3922 -2.8962
C -1.1232 0.4198 -2.7639
C 2.2353 -0.1430 0.2616
C 2.6933 1.3073 0.1129
C 0.1262 2.7362 3.2155
C 0.3361 -2.7214 0.2354
C 1.5143 2.2452 -0.1313
O 1.0479 2.5872 2.1582
O 1.9573 -2.5343 2.2812
C 0.3307 -4.5516 -1.0558
H 3.2144 1.6141 1.0209
C 1.1813 -0.2262 1.3619
O -0.4318 -1.9055 2.5760
H 1.8548 3.2800 -0.1687

**CO[C@H]1CCC[C@H](S(=O)(=O)c2nccs2)C1, C10H15NO3S2**

Vibrational wavenumbers, cm⁻¹: 31, 34, 49, 82, 108, 144, 150, 167, 207, 233, 242, 271, 292, 327, 343, 358, 401, 437, 480, 504, 518, 559, 612, 633, 661, 676, 752, 772, 780, 829, 862, 878, 894, 903, 911, 919, 972, 1021, 1054, 1075, 1078, 1093, 1111, 1124, 1155, 1168, 1173, 1188, 1200, 1204, 1242, 1251, 1285, 1301, 1335, 1351, 1358, 1366, 1378, 1385, 1391, 1399, 1406, 1417, 1478, 1481, 1490, 1497, 1506, 1509, 1516, 1524, 2987, 2996, 3036, 3039, 3052, 3052, 3059, 3072, 3095, 3100, 3102, 3112, 3136, 3234, 3261
Zero-point energy: 657 kJ/mol
Entropy at 298.15 K (vibrations below 60 cm^-1 counted as 60): 523.5 J/(mol K)
Rotational constants (GHz): 0.701, 0.335, 0.265

31
C10H15NO3S2
H 1.6078 1.1437 -5.1169
S 1.5269 -1.5506 -0.7130
H -1.6743 -1.2671 2.2806
S 2.4563 0.1197 -3.0613
H 1.5131 0.7822 1.0400
O -1.8481 1.0055 1.0048
C -0.5112 0.4412 2.8608
H -3.1542 1.7118 -0.3586
C -0.5412 1.1731 1.5298
H -1.7484 2.7637 -0.0892
H 0.4450 0.6516 3.3465
H -1.5822 1.2700 -1.0454
N 0.0088 -0.6095 -2.7599
O 2.8411 -1.1283 -0.3179
H 0.2024 -2.6929 1.5449
C 1.1914 -0.6797 -2.2211
C 0.3100 -0.8730 0.3900
H -0.3558 2.2437 1.6838
H -1.3012 0.8372 3.4985
C -0.6775 -1.0636 2.6734
C 0.0770 0.1060 -3.9251
H 1.3687 -1.5155 2.1442
H -0.8180 0.2573 -4.5065
C 0.5312 0.6200 0.5918
H -0.5982 -1.5694 3.6358
H -0.6435 -1.0578 -0.1100
C -2.0817 1.7256 -0.1862
O 1.2479 -2.9376 -0.9177
C 0.3691 -1.6307 1.7165
H 0.5193 1.1520 -0.3603
C 1.3195 0.5713 -4.2522

**CO[C@H]1CCC[C@@H](S(=O)(=O)c2nccs2)C1, C10H15NO3S2**

Vibrational wavenumbers, cm⁻¹: 27, 42, 57, 72, 119, 130, 140, 154, 210, 223, 247, 274, 290, 302, 347, 378, 415, 433, 478, 489, 496, 514, 575, 582, 639, 658, 755, 776, 794, 832, 871, 891, 896, 913, 931, 952, 964, 1038, 1058, 1078, 1085, 1088, 1122, 1142, 1152, 1167, 1184, 1185, 1194, 1216, 1248, 1260, 1286, 1305, 1319, 1345, 1354, 1356, 1378, 1382, 1385, 1394, 1412, 1415, 1481, 1492, 1494, 1499, 1504, 1514, 1515, 1520, 2947, 3002, 3015, 3027, 3034, 3040, 3060, 3069, 3090, 3100, 3105, 3124, 3141, 3235, 3261
Zero-point energy: 656 kJ/mol
Entropy at 298.15 K (vibrations below 60 cm^-1 counted as 60): 527.9 J/(mol K)
Rotational constants (GHz): 0.712, 0.275, 0.268

31
C10H15NO3S2
O -1.2606 -0.7477 2.7417
S -0.3432 0.2808 2.3653
C 2.3814 0.2341 -0.7001
H -0.9114 -0.2648 -0.5308
H -3.4827 2.9246 -0.1644
H -1.5318 -3.1702 -1.1737
C 0.6810 -1.5536 -1.1627
N -2.1906 1.5700 0.8237
H 0.8947 0.2508 -2.2658
H 0.8521 1.5882 -0.0254
H 1.2642 -1.0313 1.4869
H -2.3648 4.8848 1.2309
C -2.6909 2.8151 0.5587
C -0.7041 -3.3349 -1.8663
O 0.5483 0.8582 3.3308
H 2.1885 -0.9100 -2.5317
H 0.0010 -4.0388 -1.4129
C -0.2267 -0.9825 -0.0750
C 0.6266 -0.2933 0.9841
H 2.0961 1.2730 1.1857
C -2.1219 3.8367 1.2678
O -0.0567 -2.1317 -2.2194
H 2.9761 1.0291 -1.1495
C 1.5502 -0.4679 -1.7674
H 1.3270 -2.3249 -0.7146
H -1.0951 -3.7642 -2.7839
H -0.8237 -1.7630 0.3929
C 1.4967 0.8139 0.4006
S -0.9105 3.2372 2.3066
H 3.0857 -0.4755 -0.2571
C -1.2551 1.6581 1.7249

**CO[C@H]1CCC[C@]1(S)/C(=N/O)B(O)O, C7H14BNO4S**

Vibrational wavenumbers, cm⁻¹: 38, 44, 60, 96, 116, 130, 149, 185, 193, 219, 258, 275, 287, 304, 318, 336, 396, 408, 434, 436, 487, 535, 586, 624, 641, 655, 672, 723, 776, 812, 850, 889, 938, 952, 977, 1022, 1035, 1038, 1061, 1084, 1122, 1149, 1168, 1184, 1197, 1216, 1244, 1259, 1270, 1308, 1324, 1342, 1357, 1365, 1388, 1405, 1453, 1481, 1491, 1499, 1502, 1515, 1518, 1657, 2703, 3000, 3005, 3040, 3060, 3064, 3076, 3106, 3124, 3138, 3141, 3808, 3848, 3853
Zero-point energy: 589 kJ/mol
Entropy at 298.15 K (vibrations below 60 cm^-1 counted as 60): 518.9 J/(mol K)
Rotational constants (GHz): 0.836, 0.505, 0.393

28
C7H14BNO4S
C 1.2312 -0.4718 -0.6768
H 0.0842 0.2655 1.6200
H -0.6459 1.6895 -1.6648
O -0.2969 1.9663 0.5487
C -0.9852 -1.5650 -0.0518
O 0.8306 -2.2887 -2.3886
H -3.0941 -1.0746 -0.1548
C -2.3036 -1.1046 0.5917
H -1.1218 -2.2138 -0.9120
H -1.0440 2.6930 2.3460
H 0.6991 2.3299 2.3230
H -2.2240 0.3863 2.2090
C -0.5666 0.6089 0.8071
C -2.0348 0.3119 1.1393
H 3.8210 0.4749 0.4783
N 2.0159 0.1307 0.1389
H 1.1926 -2.7445 -3.1523
H -2.6551 1.0515 0.6353
C -0.2439 -0.2691 -0.4071
H 3.4444 -0.5699 -2.0564
O 2.8836 -1.1740 -2.5521
C -0.1386 2.7137 1.7335
H -0.3706 -2.1050 0.6730
O 3.3825 -0.0698 -0.1780
S -1.0003 0.4253 -1.9257
B 1.6904 -1.3390 -1.9353
H -2.6172 -1.7971 1.3703
H 0.0673 3.7394 1.4415

**CO[C@H]1CCC[C@]1(S)/C(=N\O)B(O)O, C7H14BNO4S**

Vibrational wavenumbers, cm⁻¹: 36, 60, 94, 105, 142, 146, 160, 187, 204, 207, 227, 262, 276, 291, 308, 352, 388, 420, 457, 507, 521, 547, 578, 605, 640, 644, 650, 712, 780, 812, 898, 919, 948, 975, 978, 1025, 1040, 1047, 1062, 1066, 1098, 1153, 1169, 1183, 1188, 1228, 1238, 1253, 1274, 1305, 1331, 1341, 1361, 1375, 1398, 1411, 1441, 1480, 1490, 1498, 1504, 1515, 1518, 1639, 2703, 3010, 3018, 3039, 3065, 3074, 3076, 3108, 3126, 3140, 3148, 3814, 3830, 3844
Zero-point energy: 590 kJ/mol
Entropy at 298.15 K (vibrations below 60 cm^-1 counted as 60): 511.3 J/(mol K)
Rotational constants (GHz): 0.710, 0.613, 0.420

28
C7H14BNO4S
H 0.9491 -0.0241 -1.0327
C 2.2622 1.9441 -0.1849
H 2.3196 2.9860 0.1164
O -3.1079 -1.0708 0.7266
H 2.1181 -0.6048 1.6925
H 1.0188 -2.6379 1.7887
H -0.0090 1.0523 2.2656
N -2.8624 -0.0758 -0.2150
H -0.4498 2.2031 -2.8395
S -0.7839 -0.0386 2.2532
H 2.7665 -1.0586 0.1174
C -1.6172 0.2282 -0.3452
C -0.5088 -0.4033 0.4693
C 1.0451 -2.2674 0.7668
C 0.8953 0.0572 0.0587
O -0.3245 1.5371 -2.1589
O -2.5826 2.0477 -1.8456
H -3.3503 1.7453 -1.3508
H 1.4817 -3.0489 0.1479
C 1.8507 -0.9545 0.6966
H -4.0670 -1.1204 0.7321
O 1.1125 1.3987 0.4263
H -0.4921 -2.1453 -0.7766
H 3.1691 1.4281 0.1402
C -0.3777 -1.9242 0.2876
B -1.4873 1.3314 -1.4831
H 2.1829 1.8841 -1.2730
H -1.1507 -2.4687 0.8195

**CO[C@H]1CCC[C@@]1(S)/C(=N/O)B(O)O, C7H14BNO4S**

Vibrational wavenumbers, cm⁻¹: 22, 52, 67, 98, 127, 130, 167, 186, 203, 224, 251, 277, 292, 305, 320, 329, 379, 398, 410, 430, 473, 520, 581, 634, 661, 696, 718, 763, 790, 815, 856, 894, 912, 942, 960, 978, 1022, 1041, 1070, 1091, 1105, 1149, 1169, 1185, 1192, 1228, 1236, 1249, 1272, 1290, 1331, 1349, 1360, 1363, 1394, 1407, 1451, 1478, 1480, 1487, 1502, 1510, 1517, 1657, 2698, 3003, 3061, 3062, 3065, 3070, 3076, 3105, 3119, 3129, 3138, 3780, 3847, 3858
Zero-point energy: 589 kJ/mol
Entropy at 298.15 K (vibrations below 60 cm^-1 counted as 60): 515.8 J/(mol K)
Rotational constants (GHz): 0.785, 0.525, 0.449

28
C7H14BNO4S
C 1.3566 0.7038 1.2094
H -2.6650 2.4941 -1.3186
H 0.6804 -1.1047 -3.2648
H 1.2680 -2.3333 -2.1276
H -0.9246 4.1867 -0.1403
N -0.5309 2.4113 0.2892
C -0.9201 1.2007 0.1197
H 1.7679 1.2088 0.3348
C 0.2873 -1.0454 -0.0223
H -3.3152 -0.7442 -1.2172
O 0.5465 -0.5534 -1.3282
C -0.0371 0.1966 0.8279
H 2.0366 -0.8314 2.5709
H -0.7341 0.6578 3.0450
H 1.3343 1.4215 2.0263
C 2.1522 -0.5637 1.5224
S -0.9501 -0.4274 2.2920
H 1.2727 -2.5414 1.2088
O -2.9727 1.5873 -1.4206
H -0.5525 -1.7411 -0.0644
H 3.2144 -0.4230 1.3332
C 1.5373 -1.6602 0.6271
H -0.4801 -2.0559 -2.3065
H 2.2235 -1.9784 -0.1566
O -2.5172 -0.5890 -0.7060
O -1.3807 3.3632 -0.3211
B -2.1987 0.7342 -0.7111
C 0.5012 -1.5733 -2.3012